# Geometry (computed, isolated molecules, Å, at the energy minimum)

34
C11H15BrN4OS2
H -3.94 1.68 -1.61
H -3.24 -0.75 -1.72
C -2.03 -0.76 0.03
N 1.14 -0.40 0.57
S 1.23 -1.28 -2.48
H 3.79 0.03 3.59
H 0.29 -2.26 0.89
C -2.97 1.34 -1.24
S -0.23 1.24 -1.94
Br -1.68 0.40 1.58
C 3.62 2.15 3.32
H 2.42 -2.29 -0.64
H 4.28 2.55 4.06
H -2.20 1.13 -3.26
N 2.19 1.98 1.70
N 3.41 0.83 3.12
C -0.38 -0.56 -2.02
C -3.12 -0.12 -0.83
N 2.90 2.87 2.48
C -1.95 1.65 -2.33
H 0.86 0.52 0.28
O 2.39 -1.57 2.08
C 2.51 0.78 2.10
C 0.48 -1.59 0.05
C 1.38 -2.28 -0.97
H -1.12 -2.27 -1.07
H 1.05 -3.30 -1.15
C 2.01 -0.51 1.58
H -2.46 -1.62 0.52
C -0.79 -1.28 -0.73
H -1.94 2.72 -2.54
H -1.09 -0.78 -2.81
H -2.75 1.94 -0.36
H -4.05 -0.20 -0.26

Structure: O=C(N[C@@H]1CS[C@@H]2SCCC[C@H](Br)[C@@H]21)c1nnc[nH]1